## Electron affinities of radicals (computed, gas phase, 298.15 K, ±2 kJ/mol)

radical: anion; electron affinity (kJ/mol)
[NH]CCOC(=O)NCCN: [NH-]CCOC(=O)NCCN; 132
[NH]CCNC(=O)OCCN: [NH-]CCNC(=O)OCCN; 134
N#C[C]1CCN(CO)CC1: N#C[C-]1CCN(CO)CC1; 141
CS(=O)(=O)[CH]OCN: CS(=O)(=O)[CH-]OCN; 192
[CH2]C(=O)NCN(C)c1ncc(S(C)(=O)=O)c(C(C)CC(=C)C)n1: C=C(C)CC(C)c1nc(N(C)CNC([CH2-])=O)ncc1S(C)(=O)=O; 198
[CH2]S(=O)(=O)COCN: [CH2-]S(=O)(=O)COCN; 225
O=S(=O)([CH]S)NCCl: O=S(=O)([CH-]S)NCCl; 229
N#CC1CCN(C[O])CC1: N#CC1CCN(C[O-])CC1; 237
[CH2]S(=O)(=O)c1cnc(N(C)CNC(C)=O)nc1C(C)CC(=C)C: C=C(C)CC(C)c1nc(N(C)CNC(C)=O)ncc1S([CH2-])(=O)=O; 266
NCC[N]C(=O)OCCN: NCC[N-]C(=O)OCCN; 285
O=S(=O)(C[S])NCCl: O=S(=O)(C[S-])NCCl; 301
C=C(C)CC(C)c1nc(N(C)C[N]C(C)=O)ncc1S(C)(=O)=O: C=C(C)CC(C)c1nc(N(C)C[N-]C(C)=O)ncc1S(C)(=O)=O; 329